**Isomers, computed (gas phase, 298.15 K)**

C8H11F3O2 (±0.2 kcal/mol):

isomer: enthalpy above the lowest of these (kcal/mol)
CC(C)[C@@H]1C[C@H](C(F)(F)F)OC1=O: 0.4
CC(C)[C@@H]1C[C@@H](C(F)(F)F)OC1=O: 0.0

C15H27NO (±0.3 kcal/mol):

C[C@@H]1CC[C@@H]([C@@H](O)[C@@H]2CCC[C@@H]3CC[C@H]32)NC1: 2.0
C[C@@H]1CC[C@@H]([C@@H](O)[C@H]2CCC[C@@H]3CC[C@H]32)NC1: 0.4
C[C@@H]1CC[C@@H]([C@H](O)[C@@H]2CCC[C@@H]3CC[C@H]32)NC1: 0.0

C20H26O4 (±1 kcal/mol):

CCO[C@@H]1CCC[C@@H](C#C[C@@H]2OCCC[C@H]2Oc2ccccc2)O1: 67.0
O=C(O[C@@H]1Cc2ccccc2CCO1)[C@H]1CC[C@@H]2COCC[C@@H]2C1: 0.0

C7H16N2O (±0.2 kcal/mol):

CN(C)CN(C)/C=C\CO: 4.4
CN(C)CN(C)/C=C/CO: 0.0